Calculated conformers (isolated molecules, atoms numbered as in the SMILES, hydrogens last, from a machine-learned potential, ±0.004 eV):

O/N=C/[C@@H]1CCC[C@@H](Br)C1:

| conformer | shape | relative energy (eV) |
| --- | --- | --- |
| 1 | H11-O1-N2-C3 -179°; N2-C3-C4-C5 119°; C3 on C4 equatorial; Br9 on C8 axial | 0.000 |
| 2 | H11-O1-N2-C3 180°; N2-C3-C4-C5 -118°; C3 on C4 equatorial; Br9 on C8 axial | 0.014 |
| 3 | H11-O1-N2-C3 180°; N2-C3-C4-C5 -118° | 0.280 |
| 4 | H11-O1-N2-C3 180°; N2-C3-C4-C5 132° | 0.286 |
| 5 | H11-O1-N2-C3 -180°; N2-C3-C4-C5 4° | 0.302 |

O/N=C\[C@@H]1CCC[C@@H](Br)C1:

| conformer | shape | relative energy (eV) |
| --- | --- | --- |
| 1 | H11-O1-N2-C3 178°; N2-C3-C4-C5 -157°; C3 on C4 equatorial; Br9 on C8 axial | 0.000 |
| 2 | H11-O1-N2-C3 179°; N2-C3-C4-C5 -162°; C3 on C4 axial; Br9 on C8 equatorial | 0.030 |
| 3 | H11-O1-N2-C3 180°; N2-C3-C4-C5 64°; C3 on C4 equatorial; Br9 on C8 axial | 0.061 |
| 4 | H11-O1-N2-C3 -177°; N2-C3-C4-C5 -80° | 0.264 |

O/N=C\[C@@H]1CCC[C@H](Br)C1:

| conformer | shape | relative energy (eV) |
| --- | --- | --- |
| 1 | H11-O1-N2-C3 180°; N2-C3-C4-C5 -128°; C3 on C4 equatorial; Br9 on C8 equatorial | 0.000 |
| 2 | H11-O1-N2-C3 179°; N2-C3-C4-C5 63°; C3 on C4 equatorial; Br9 on C8 equatorial | 0.074 |
| 3 | H11-O1-N2-C3 179°; N2-C3-C4-C5 -120° | 0.269 |

C=C[C@@H](Br)OC(=O)CC(=O)O:

| conformer | shape | relative energy (eV) |
| --- | --- | --- |
| 1 | C1-C2-C3-Br4 -130°; C2-C3-O5-C6 146°; C3-O5-C6-O7 0°; O5-C6-C8-C9 66°; C6-C8-C9-O10 5° | 0.000 |
| 2 | C1-C2-C3-Br4 -119°; C2-C3-O5-C6 159°; C3-O5-C6-O7 -4°; O5-C6-C8-C9 159°; C6-C8-C9-O10 -161°; hydrogen bond O11-H···O7 1.79 Å | 0.020 |

NCOC(=O)CC(=O)O:

| conformer | shape | relative energy (eV) |
| --- | --- | --- |
| 1 | H10-N1-C2-O3 63°; N1-C2-O3-C4 -180°; C2-O3-C4-O5 0°; O3-C4-C6-C7 -180°; C4-C6-C7-O8 -180°; hydrogen bond O9-H···O5 1.74 Å | 0.000 |
| 2 | H10-N1-C2-O3 62°; N1-C2-O3-C4 175°; C2-O3-C4-O5 5°; O3-C4-C6-C7 79°; C4-C6-C7-O8 2° | 0.033 |
| 3 | H10-N1-C2-O3 -61°; N1-C2-O3-C4 172°; C2-O3-C4-O5 5°; O3-C4-C6-C7 76°; C4-C6-C7-O8 6° | 0.034 |
| 4 | H10-N1-C2-O3 61°; N1-C2-O3-C4 -178°; C2-O3-C4-O5 -1°; O3-C4-C6-C7 177°; C4-C6-C7-O8 99° | 0.049 |
| 5 | H10-N1-C2-O3 -62°; N1-C2-O3-C4 177°; C2-O3-C4-O5 -1°; O3-C4-C6-C7 172°; C4-C6-C7-O8 103° | 0.050 |

CC[C@@H]1CC[C@@H]1SC:

| conformer | shape | relative energy (eV) |
| --- | --- | --- |
| 1 | C1-C2-C3-C4 -76°; C5-C6-S7-C8 178° | 0.000 |
| 2 | C1-C2-C3-C4 -68°; C5-C6-S7-C8 74° | 0.010 |
| 3 | C1-C2-C3-C4 -62°; C5-C6-S7-C8 179° | 0.015 |
| 4 | C1-C2-C3-C4 179°; C5-C6-S7-C8 -40° | 0.068 |
| 5 | C1-C2-C3-C4 43°; C5-C6-S7-C8 74° | 0.091 |